**Conformers, computed (gas phase, atoms numbered as in the SMILES, hydrogens last, from a machine-learned potential, ±0.004 eV)**

ONc1cc(O[C@H]2CC[C@H]3OCOC[C@@H]3CSC2)nc2c1SCS2:

conformer	shape	ΔE (eV)
1	H25-O1-N2-C3 121°; O1-N2-C3-C4 -21°; C4-C5-O6-C7 178°; C5-O6-C7-C8 155°	0.000
2	H25-O1-N2-C3 -120°; O1-N2-C3-C4 21°; C4-C5-O6-C7 178°; C5-O6-C7-C8 157°	0.053
3	H25-O1-N2-C3 -121°; O1-N2-C3-C4 22°; C4-C5-O6-C7 -179°; C5-O6-C7-C8 159°	0.063
4	H25-O1-N2-C3 120°; O1-N2-C3-C4 -21°; C4-C5-O6-C7 180°; C5-O6-C7-C8 160°	0.125

N[C@](O)(S)CB(O)O:

conformer	shape	ΔE (eV)
1	H9-N1-C2-O3 -64°; N1-C2-O3-H11 -66°; N1-C2-S4-H12 170°; N1-C2-C5-B6 180°; C2-C5-B6-O7 32°; hydrogen bond O7-H···O3 1.93 Å	0.000
2	H9-N1-C2-O3 -169°; N1-C2-O3-H11 -74°; N1-C2-S4-H12 178°; N1-C2-C5-B6 -61°; C2-C5-B6-O7 -34°; hydrogen bond O7-H···O3 1.98 Å	0.044
3	H9-N1-C2-O3 -73°; N1-C2-O3-H11 -41°; N1-C2-S4-H12 46°; N1-C2-C5-B6 -67°; C2-C5-B6-O7 -120°; hydrogen bond N1-H···O8 2.21 Å	0.108
4	H9-N1-C2-O3 55°; N1-C2-O3-H11 -175°; N1-C2-S4-H12 -66°; N1-C2-C5-B6 -67°; C2-C5-B6-O7 49°; hydrogen bond N1-H···O7 2.14 Å	0.192
5	H9-N1-C2-O3 54°; N1-C2-O3-H11 179°; N1-C2-S4-H12 72°; N1-C2-C5-B6 -165°; C2-C5-B6-O7 -31°	0.241